# Calculated geometry (isolated molecules, Å, at the energy minimum)

## COC(=O)CC(=O)CC(C)(C)C, C9H16O3

Rotational constants (GHz): 1.847, 0.473, 0.450

28
C9H16O3
C 2.914 -2.690 1.350
H -2.560 0.191 -0.056
H 1.156 0.620 -0.644
H -0.539 -0.297 2.792
C 0.104 -0.421 1.921
O 0.887 -2.427 2.995
H -2.757 2.156 -1.614
H -1.604 1.296 0.947
H 0.643 2.196 -0.018
C -0.784 -0.666 0.709
C -1.548 0.522 0.178
H -0.583 0.591 -3.156
C -1.705 2.389 -1.444
H 0.669 0.500 1.776
C 1.028 -1.582 2.152
H 3.357 -2.757 2.339
H -1.309 2.844 -2.353
H -0.466 -0.779 -2.044
O -0.868 -1.765 0.209
H -2.045 -0.121 -2.464
O 2.040 -1.558 1.272
H 3.676 -2.522 0.597
H 0.956 1.985 -1.739
H -1.643 3.125 -0.642
C 0.545 1.500 -0.853
C -0.917 1.129 -1.096
C -1.006 0.142 -2.257
H 2.360 -3.601 1.142

## C=C(C)C[C@@H](N=O)c1ccncc1, C10H12N2O

Rotational constants (GHz): 0.964, 0.664, 0.494

25
C10H12N2O
H -0.827 0.260 -2.449
C -1.786 0.174 -0.525
H -2.392 -0.552 -2.451
H 0.619 1.558 -1.104
O 1.152 3.457 0.121
H -2.261 -0.918 1.215
H -2.297 1.211 -2.332
H -2.796 -1.671 -0.387
H 0.727 0.315 2.484
C 0.412 1.330 -0.058
C 1.683 -0.778 -0.561
H -1.267 1.199 1.280
C -1.831 0.274 -2.021
C 2.275 -1.958 -0.125
H -1.516 2.258 -0.111
C 1.151 -0.310 1.711
C -1.104 1.296 0.206
H 1.680 -0.530 -1.613
C 1.097 0.068 0.372
C -2.310 -0.859 0.136
N 2.327 -2.333 1.154
N 0.931 2.467 0.770
H 1.829 -1.818 3.080
H 2.731 -2.633 -0.838
C 1.773 -1.506 2.045

## O=C(Oc1ccc(Br)nc1)[C@@H]1NC[C@@H](CSc2cccnn2)S1, C14H13BrN4O2S2

Rotational constants (GHz): 0.477, 0.049, 0.046

36
C14H13BrN4O2S2
C -0.996 -1.549 -1.580
C 3.849 5.426 -1.377
C -0.279 -3.008 0.395
H -1.112 -1.037 0.534
C -2.504 -3.280 2.009
H 2.800 5.570 0.498
Br 4.610 7.149 -1.198
C 2.786 2.984 -1.658
C 2.465 3.697 -0.512
C -4.220 -3.301 3.632
H -3.818 -1.835 5.180
O 0.178 2.292 -1.657
N -2.340 -1.819 3.785
C 0.752 -0.030 -1.897
C 3.628 3.536 -2.605
H -1.176 0.477 -1.801
H 0.340 -3.590 -0.289
O 2.350 1.683 -1.868
H 0.185 -3.003 1.377
H -2.076 -1.673 -1.613
C 1.016 1.448 -1.801
H 1.809 3.277 0.236
H -0.541 -2.361 -2.152
C -3.719 -3.816 2.466
S 1.154 -0.766 -0.226
N 4.163 4.753 -2.464
H -5.147 -3.654 4.059
H 3.886 2.981 -3.497
H 1.417 -0.489 -2.624
H -4.218 -4.601 1.915
N -1.845 -2.319 2.645
C -3.482 -2.290 4.259
C 3.010 4.961 -0.366
S -1.831 -3.931 0.523
C -0.466 -1.598 -0.140
N -0.626 -0.283 -2.187